# Bonds broken and formed, computed (isolated molecules, 298.15 K, bond dissociation enthalpies in kJ/mol, from a machine-learned potential, ±2 kJ/mol)

CCCC=COC(C)=O + chlorine, ClCl -> CC(=O)OCl + CCCC=CCl
Broken: O-C in CCCC=COC(C)=O 420.3, Cl-Cl in chlorine, ClCl 242.0
Formed: O-Cl in CC(=O)OCl 196.7, C-Cl in CCCC=CCl 400.4
ΔH = 662.3 - 597.1 = 65.2 kJ/mol

NCNS(=O)(=O)CC(=O)O + hydrogen bromide, Br -> O=C(O)CS(=O)(=O)NCBr + ammonia, N
Broken: C-N in NCNS(=O)(=O)CC(=O)O 349.7, Br-H in hydrogen bromide, Br 364.7
Formed: C-Br in O=C(O)CS(=O)(=O)NCBr 282.2, N-H in ammonia, N 448.6
ΔH = 714.4 - 730.8 = -16.4 kJ/mol

CC#CC(O)C(=O)CO + hydrogen bromide, Br -> CC#CC(O)C(=O)CBr + water, O
Broken: C-O in CC#CC(O)C(=O)CO 369.6, Br-H in hydrogen bromide, Br 364.7
Formed: C-Br in CC#CC(O)C(=O)CBr 257.7, O-H in water, O 496.4
ΔH = 734.3 - 754.1 = -19.8 kJ/mol